Calculated proton affinities (isolated molecules, 298.15 K, ±0.5 kcal/mol)

COc1ncc(S)cn1

ion formed: atom, proton affinity (kcal/mol)
COc1ncc(S)c[nH+]1: N, 217.6
C[OH+]c1ncc(S)cn1: O, 185.2
COc1ncc([SH2+])cn1: S, 182.1

CSc1cnc(F)nc1

CSc1cnc(F)[nH+]c1: N, 206.9
C[SH+]c1cnc(F)nc1: S, 186.2

CSc1cnc(O)nc1

CSc1cnc(O)[nH+]c1: N, 216.8
C[SH+]c1cnc(O)nc1: S, 191.9
CSc1cnc([OH2+])nc1: O, 177.6

CSc1cncnc1

CSc1cnc[nH+]c1: N, 215.8
C[SH+]c1cncnc1: S, 188.6

CSc1ncc(F)cn1

CSc1ncc(F)c[nH+]1: N, 212.2
C[SH+]c1ncc(F)cn1: S, 192.7

CSc1ncc(N)cn1

CSc1ncc(N)c[nH+]1: N, 223.0
C[SH+]c1ncc(N)cn1: S, 202.9
CSc1ncc([NH3+])cn1: N, 201.3

Cc1cnc(Br)nc1

Cc1cnc(Br)[nH+]c1: N, 212.2

Cc1cnc(C#N)nc1

Cc1cnc(C#N)[nH+]c1: N, 202.6
Cc1cnc(C#[NH+])nc1: N, 191.1